Conformers, calculated (isolated molecules, atoms numbered as in the SMILES, hydrogens last, from a machine-learned potential, ±0.1 kcal/mol)

**CO[C@H]1[C@H](O)[C@H](CC2CCC2)[C@@H](O)CN1C**

| conformer | shape | energy above the lowest (kcal/mol) |
| --- | --- | --- |
| 1 | C1-O2-C3-C4 75°; C3-C4-O5-H22 -38°; C4-C6-C7-C8 69°; C6-C7-C8-C9 170°; C6-C12-O13-H34 60°; O2 on C3 axial; O5 on C4 axial; C7 on C6 equatorial; O13 on C12 equatorial; C16 on N15 equatorial; hydrogen bond O5-H···N15 2.26 Å | 0.00 |
| 2 | C1-O2-C3-C4 129°; C3-C4-O5-H22 61°; C4-C6-C7-C8 164°; C6-C7-C8-C9 -172°; C6-C12-O13-H34 85°; O2 on C3 equatorial; O5 on C4 equatorial; C7 on C6 axial; O13 on C12 axial; C16 on N15 equatorial | 2.36 |
| 3 | C1-O2-C3-C4 79°; C3-C4-O5-H22 -39°; C4-C6-C7-C8 -180°; C6-C7-C8-C9 -171°; C6-C12-O13-H34 -171°; O2 on C3 axial; O5 on C4 axial; C7 on C6 equatorial; O13 on C12 equatorial; C16 on N15 equatorial; hydrogen bond O5-H···N15 2.24 Å | 2.82 |
| 4 | C1-O2-C3-C4 128°; C3-C4-O5-H22 62°; C4-C6-C7-C8 176°; C6-C7-C8-C9 92°; C6-C12-O13-H34 86°; O2 on C3 equatorial; O5 on C4 equatorial; C7 on C6 axial; O13 on C12 axial; C16 on N15 equatorial; hydrogen bond O13-H···N15 2.28 Å | 3.19 |
| 5 | C1-O2-C3-C4 168°; C3-C4-O5-H22 48°; C4-C6-C7-C8 153°; C6-C7-C8-C9 -69°; C6-C12-O13-H34 -56°; O2 on C3 equatorial; O5 on C4 equatorial; C7 on C6 axial; O13 on C12 axial; C16 on N15 axial; hydrogen bond O5-H···O2 2.25 Å | 3.70 |

**CO[C@H]1[C@H](O)[C@@H](CC2CCC2)[C@H](O)CN1C**

| conformer | shape | energy above the lowest (kcal/mol) |
| --- | --- | --- |
| 1 | C1-O2-C3-C4 91°; C3-C4-O5-H22 -94°; C4-C6-C7-C8 -75°; C6-C7-C8-C9 -177°; C6-C12-O13-H34 -98°; O2 on C3 axial; O5 on C4 axial; C7 on C6 axial; O13 on C12 axial; C16 on N15 equatorial; hydrogen bond O5-H···O13 2.06 Å; hydrogen bond O13-H···N15 2.14 Å | 0.00 |
| 2 | C1-O2-C3-C4 168°; C3-C4-O5-H22 47°; C4-C6-C7-C8 69°; C6-C7-C8-C9 -71°; C6-C12-O13-H34 61°; O2 on C3 equatorial; O5 on C4 equatorial; C7 on C6 equatorial; O13 on C12 equatorial; C16 on N15 axial; hydrogen bond O5-H···O2 2.25 Å | 1.85 |
| 3 | C1-O2-C3-C4 129°; C3-C4-O5-H22 56°; C4-C6-C7-C8 59°; C6-C7-C8-C9 75°; C6-C12-O13-H34 64°; O2 on C3 equatorial; O5 on C4 equatorial; C7 on C6 equatorial; O13 on C12 equatorial; C16 on N15 equatorial | 2.10 |
| 4 | C1-O2-C3-C4 171°; C3-C4-O5-H22 54°; C4-C6-C7-C8 53°; C6-C7-C8-C9 77°; C6-C12-O13-H34 168° | 5.78 |
| 5 | C1-O2-C3-C4 75°; C3-C4-O5-H22 173°; C4-C6-C7-C8 179°; C6-C7-C8-C9 173°; C6-C12-O13-H34 -66° | 6.06 |

**CO[C@H]1[C@@H](O)[C@H](CC2CCC2)[C@H](O)CN1C**

| conformer | shape | energy above the lowest (kcal/mol) |
| --- | --- | --- |
| 1 | C1-O2-C3-C4 81°; C3-C4-O5-H22 -27°; C4-C6-C7-C8 63°; C6-C7-C8-C9 -84°; C6-C12-O13-H34 -64°; O2 on C3 equatorial; O5 on C4 axial; C7 on C6 axial; O13 on C12 equatorial; C16 on N15 equatorial; hydrogen bond O5-H···O2 2.17 Å | 0.00 |
| 2 | C1-O2-C3-C4 170°; C3-C4-O5-H22 47°; C4-C6-C7-C8 59°; C6-C7-C8-C9 171°; C6-C12-O13-H34 63°; hydrogen bond O5-H···O2 2.22 Å | 1.38 |
| 3 | C1-O2-C3-C4 -73°; C3-C4-O5-H22 7°; C4-C6-C7-C8 176°; C6-C7-C8-C9 -172°; C6-C12-O13-H34 66°; hydrogen bond O5-H···O2 1.99 Å | 2.34 |
| 4 | C1-O2-C3-C4 84°; C3-C4-O5-H22 -28°; C4-C6-C7-C8 68°; C6-C7-C8-C9 -87°; C6-C12-O13-H34 162°; O2 on C3 equatorial; O5 on C4 axial; C7 on C6 axial; O13 on C12 equatorial; C16 on N15 equatorial; hydrogen bond O5-H···O2 2.16 Å | 2.36 |
| 5 | C1-O2-C3-C4 107°; C3-C4-O5-H22 48°; C4-C6-C7-C8 176°; C6-C7-C8-C9 -64°; C6-C12-O13-H34 -180°; hydrogen bond O5-H···O2 2.12 Å | 2.99 |